# Proton affinities (computed, isolated molecules, 298.15 K, ±0.6 kcal/mol)

## COCNS(=O)(=O)c1cccc(S)c1

ion formed: atom; proton affinity (kcal/mol)
C[OH+]CNS(=O)(=O)c1cccc(S)c1: O; 202.8
COCNS(=O)(=[OH+])c1cccc(S)c1: O; 202.3
COCNS(=O)(=O)c1cccc([SH2+])c1: S; 186.3

## COCNS(=O)(=O)c1ccccc1

C[OH+]CNS(=O)(=O)c1ccccc1: O; 202.6
COCNS(=O)(=[OH+])c1ccccc1: O; 202.4

## COc1cccc(S(=O)(=O)NCBr)c1

COc1cccc(S(=O)(=[OH+])NCBr)c1: O; 193.5
C[OH+]c1cccc(S(=O)(=O)NCBr)c1: O; 182.4

## COc1cccc(S(=O)(=O)NCC(C)(C)C)c1

COc1cccc(S(=O)(=[OH+])NCC(C)(C)C)c1: O; 203.1
C[OH+]c1cccc(S(=O)(=O)NCC(C)(C)C)c1: O; 183.0

## COc1cccc(S(=O)(=O)NCC(C)=O)c1

COc1cccc(S(=O)(=[OH+])NCC(C)=O)c1: O; 207.8
COc1cccc(S(=O)(=O)NCC(C)=[OH+])c1: O; 207.6
C[OH+]c1cccc(S(=O)(=O)NCC(C)=O)c1: O; 189.0

## COc1cccc(S(=O)(=O)NCC(C)C)c1

COc1cccc(S(=O)(=[OH+])NCC(C)C)c1: O; 201.9
C[OH+]c1cccc(S(=O)(=O)NCC(C)C)c1: O; 183.4

## COc1cccc(S(=O)(=O)NCC(N)=O)c1

COc1cccc(S(=O)(=O)NCC(N)=[OH+])c1: O; 216.4
C[OH+]c1cccc(S(=O)(=O)NCC(N)=O)c1: O; 192.9

## COc1cccc(S(=O)(=O)NCC=O)c1

COc1cccc(S(=O)(=[OH+])NCC=O)c1: O; 205.0
C[OH+]c1cccc(S(=O)(=O)NCC=O)c1: O; 186.3